# Conformers, calculated (gas phase, atoms numbered as in the SMILES, hydrogens last, machine-learned potential, ±0.1 kcal/mol)

## N#CCCC(=O)SCO

conformer: shape | relative energy (kcal/mol)
1: C2-C3-C4-C5 178°; C3-C4-C5-O6 -6°; C4-C5-S7-C8 176°; C5-S7-C8-O9 68°; S7-C8-O9-H16 -72°; hydrogen bond O9-H···O6 2.18 Å | 0.00
2: C2-C3-C4-C5 -69°; C3-C4-C5-O6 -24°; C4-C5-S7-C8 179°; C5-S7-C8-O9 -66°; S7-C8-O9-H16 72°; hydrogen bond O9-H···O6 2.15 Å | 0.31
3: C2-C3-C4-C5 -68°; C3-C4-C5-O6 -20°; C4-C5-S7-C8 175°; C5-S7-C8-O9 69°; S7-C8-O9-H16 -71°; hydrogen bond O9-H···O6 2.19 Å | 0.40
4: C2-C3-C4-C5 -61°; C3-C4-C5-O6 139°; C4-C5-S7-C8 179°; C5-S7-C8-O9 66°; S7-C8-O9-H16 -72°; hydrogen bond O9-H···O6 2.14 Å | 1.63
5: C2-C3-C4-C5 63°; C3-C4-C5-O6 -92°; C4-C5-S7-C8 -175°; C5-S7-C8-O9 66°; S7-C8-O9-H16 -73°; hydrogen bond O9-H···O6 2.19 Å | 2.06

## N#CCCC(=O)SCc1ccc(C(F)(F)F)cc1

1: C2-C3-C4-C5 178°; C3-C4-C5-O6 1°; C4-C5-S7-C8 -177°; C5-S7-C8-C9 84°; S7-C8-C9-C10 79° | 0.00
2: C2-C3-C4-C5 68°; C3-C4-C5-O6 34°; C4-C5-S7-C8 -176°; C5-S7-C8-C9 86°; S7-C8-C9-C10 83° | 0.14
3: C2-C3-C4-C5 180°; C3-C4-C5-O6 0°; C4-C5-S7-C8 -180°; C5-S7-C8-C9 180°; S7-C8-C9-C10 90° | 1.05
4: C2-C3-C4-C5 177°; C3-C4-C5-O6 -12°; C4-C5-S7-C8 177°; C5-S7-C8-C9 178°; S7-C8-C9-C10 87° | 1.08
5: C2-C3-C4-C5 67°; C3-C4-C5-O6 36°; C4-C5-S7-C8 -178°; C5-S7-C8-C9 -169°; S7-C8-C9-C10 85° | 1.27

## N#CCCSC(=O)CC=O

1: C2-C3-C4-S5 -62°; C3-C4-S5-C6 -77°; C4-S5-C6-O7 -1°; S5-C6-C8-C9 125°; C6-C8-C9-O10 -138° | 0.00
2: C2-C3-C4-S5 -178°; C3-C4-S5-C6 -77°; C4-S5-C6-O7 1°; S5-C6-C8-C9 -123°; C6-C8-C9-O10 136° | 0.06
3: C2-C3-C4-S5 178°; C3-C4-S5-C6 75°; C4-S5-C6-O7 6°; S5-C6-C8-C9 93°; C6-C8-C9-O10 -2° | 0.40
4: C2-C3-C4-S5 -56°; C3-C4-S5-C6 94°; C4-S5-C6-O7 9°; S5-C6-C8-C9 100°; C6-C8-C9-O10 -138° | 0.64
5: C2-C3-C4-S5 63°; C3-C4-S5-C6 77°; C4-S5-C6-O7 0°; S5-C6-C8-C9 -176°; C6-C8-C9-O10 -131° | 0.91

## N#CCCSC(=O)C[N+](=O)[O-]

1: C2-C3-C4-S5 -62°; C3-C4-S5-C6 -77°; C4-S5-C6-O7 -2°; S5-C6-C8-N9 172°; C6-C8-N9-O10 92° | 0.00
2: C2-C3-C4-S5 177°; C3-C4-S5-C6 77°; C4-S5-C6-O7 -1°; S5-C6-C8-N9 129°; C6-C8-N9-O10 129° | 0.46
3: C2-C3-C4-S5 -178°; C3-C4-S5-C6 -77°; C4-S5-C6-O7 -3°; S5-C6-C8-N9 -30°; C6-C8-N9-O10 -91° | 0.52

## N#CCCSC(=O)C[SiH3]

1: C2-C3-C4-S5 64°; C3-C4-S5-C6 78°; C4-S5-C6-O7 -2°; S5-C6-C8-Si9 -99° | 0.00
2: C2-C3-C4-S5 178°; C3-C4-S5-C6 77°; C4-S5-C6-O7 3°; S5-C6-C8-Si9 103° | 0.04
3: C2-C3-C4-S5 -176°; C3-C4-S5-C6 -78°; C4-S5-C6-O7 2°; S5-C6-C8-Si9 100° | 0.05
4: C2-C3-C4-S5 -57°; C3-C4-S5-C6 97°; C4-S5-C6-O7 9°; S5-C6-C8-Si9 96° | 0.46

## N#CCSC(=O)CB(O)O

1: C2-C3-S4-C5 -82°; C3-S4-C5-O6 -2°; S4-C5-C7-B8 138°; C5-C7-B8-O9 26°; C7-B8-O9-H15 -2°; hydrogen bond O9-H···O6 2.00 Å | 0.00
2: C2-C3-S4-C5 -112°; C3-S4-C5-O6 1°; S4-C5-C7-B8 100°; C5-C7-B8-O9 -22°; C7-B8-O9-H15 -179° | 4.25
3: C2-C3-S4-C5 67°; C3-S4-C5-O6 -177°; S4-C5-C7-B8 164°; C5-C7-B8-O9 12°; C7-B8-O9-H15 -2°; hydrogen bond O9-H···O6 1.92 Å | 4.62